Conformers (computed, gas phase, atoms numbered as in the SMILES, hydrogens last, from a machine-learned potential, ±0.4 kJ/mol)

**C=C(/C=C\c1cccs1)C(=O)O**

{"conformer": "1", "shape": "C1-C2-C3-C4 -58°; C3-C4-C5-C6 -179°; C1-C2-C10-O11 6°; C2-C10-O12-H20 180°", "delta_e_kj_per_mol": 0.00}
{"conformer": "2", "shape": "C1-C2-C3-C4 -140°; C3-C4-C5-C6 32°; C1-C2-C10-O11 29°; C2-C10-O12-H20 180°", "delta_e_kj_per_mol": 1.21}
{"conformer": "3", "shape": "C1-C2-C3-C4 -106°; C3-C4-C5-C6 -172°; C1-C2-C10-O11 7°; C2-C10-O12-H20 -180°", "delta_e_kj_per_mol": 2.67}
{"conformer": "4", "shape": "C1-C2-C3-C4 43°; C3-C4-C5-C6 37°; C1-C2-C10-O11 175°; C2-C10-O12-H20 180°", "delta_e_kj_per_mol": 2.86}
{"conformer": "5", "shape": "C1-C2-C3-C4 -142°; C3-C4-C5-C6 34°; C1-C2-C10-O11 -147°; C2-C10-O12-H20 -177°", "delta_e_kj_per_mol": 3.76}

**C#CC[C@H](C=O)CCC(=O)O**

{"conformer": "1", "shape": "C2-C3-C4-C5 64°; C3-C4-C5-O6 -130°; C3-C4-C7-C8 -166°; C4-C7-C8-C9 68°; C7-C8-C9-O10 2°", "delta_e_kj_per_mol": 0.00}
{"conformer": "2", "shape": "C2-C3-C4-C5 -179°; C3-C4-C5-O6 -1°; C3-C4-C7-C8 53°; C4-C7-C8-C9 72°; C7-C8-C9-O10 19°", "delta_e_kj_per_mol": 0.87}
{"conformer": "3", "shape": "C2-C3-C4-C5 -58°; C3-C4-C5-O6 150°; C3-C4-C7-C8 -169°; C4-C7-C8-C9 71°; C7-C8-C9-O10 6°", "delta_e_kj_per_mol": 3.85}
{"conformer": "4", "shape": "C2-C3-C4-C5 -176°; C3-C4-C5-O6 -152°; C3-C4-C7-C8 47°; C4-C7-C8-C9 58°; C7-C8-C9-O10 -86°", "delta_e_kj_per_mol": 4.34}